# Computed bond lengths and angles (gas phase, atoms numbered as in the SMILES, hydrogens last)

## NC[C@H]1C[C@@H]1/C=C/CCl

| bond | length (Å) |
| --- | --- |
| N1-C2 | 1.461 |
| C2-C3 | 1.500 |
| C3-C4 | 1.500 |
| C4-C5 | 1.514 |
| C5-C6 | 1.479 |
| C6=C7 | 1.334 |
| C7-C8 | 1.485 |
| C8-Cl9 | 1.800 |
| C5-C3 | 1.501 |
| N1-H10 | 1.012 |
| N1-H11 | 1.011 |
| C2-H12 | 1.091 |
| C2-H13 | 1.098 |
| C3-H14 | 1.081 |
| C4-H15 | 1.080 |
| C4-H16 | 1.081 |
| C5-H17 | 1.085 |
| C6-H18 | 1.087 |
| C7-H19 | 1.083 |
| C8-H20 | 1.086 |
| C8-H21 | 1.086 |

| angle | value (degrees) |
| --- | --- |
| N1-C2-C3 | 109.5 |
| C2-C3-C4 | 120.1 |
| C2-C3-C5 | 118.5 |
| C4-C3-C5 | 60.6 |
| C3-C4-C5 | 59.7 |
| C4-C5-C6 | 119.9 |
| C4-C5-C3 | 59.7 |
| C6-C5-C3 | 122.1 |
| C5-C6-C7 | 125.2 |
| C6-C7-C8 | 122.7 |
| C7-C8-Cl9 | 110.9 |

## NC[C@H]1C[C@H]1/C=C/Oc1ccccc1

| bond | length (Å) |
| --- | --- |
| N1-C2 | 1.462 |
| C2-C3 | 1.508 |
| C3-C4 | 1.500 |
| C4-C5 | 1.509 |
| C5-C6 | 1.477 |
| C6=C7 | 1.334 |
| C7-O8 | 1.370 |
| O8-C9 | 1.382 |
| C9:C10 | 1.386 |
| C10:C11 | 1.392 |
| C11:C12 | 1.390 |
| C12:C13 | 1.392 |
| C13:C14 | 1.389 |
| C5-C3 | 1.515 |
| C14:C9 | 1.390 |
| N1-H15 | 1.012 |
| N1-H16 | 1.013 |
| C2-H17 | 1.091 |
| C2-H18 | 1.091 |
| C3-H19 | 1.083 |
| C4-H20 | 1.079 |
| C4-H21 | 1.082 |
| C5-H22 | 1.082 |
| C6-H23 | 1.082 |
| C7-H24 | 1.081 |
| C10-H25 | 1.080 |
| C11-H26 | 1.081 |
| C12-H27 | 1.080 |
| C13-H28 | 1.081 |
| C14-H29 | 1.081 |

| angle | value (degrees) |
| --- | --- |
| N1-C2-C3 | 114.7 |
| C2-C3-C4 | 120.7 |
| C2-C3-C5 | 119.4 |
| C4-C3-C5 | 60.1 |
| C3-C4-C5 | 60.4 |
| C4-C5-C6 | 120.0 |
| C4-C5-C3 | 59.5 |
| C6-C5-C3 | 120.3 |
| C5-C6-C7 | 121.9 |
| C6-C7-O8 | 127.1 |
| C7-O8-C9 | 117.1 |
| O8-C9-C10 | 118.4 |
| O8-C9-C14 | 120.4 |
| C10-C9-C14 | 121.2 |

## NC[C@H]1C[C@H]1/C=C\Oc1ccccc1

| bond | length (Å) |
| --- | --- |
| N1-C2 | 1.462 |
| C2-C3 | 1.500 |
| C3-C4 | 1.498 |
| C4-C5 | 1.504 |
| C5-C6 | 1.482 |
| C6=C7 | 1.332 |
| C7-O8 | 1.371 |
| O8-C9 | 1.373 |
| C9:C10 | 1.390 |
| C10:C11 | 1.393 |
| C11:C12 | 1.388 |
| C12:C13 | 1.393 |
| C13:C14 | 1.387 |
| C5-C3 | 1.517 |
| C14:C9 | 1.391 |
| N1-H15 | 1.011 |
| N1-H16 | 1.013 |
| C2-H17 | 1.097 |
| C2-H18 | 1.091 |
| C3-H19 | 1.082 |
| C4-H20 | 1.079 |
| C4-H21 | 1.082 |
| C5-H22 | 1.082 |
| C6-H23 | 1.082 |
| C7-H24 | 1.082 |
| C10-H25 | 1.080 |
| C11-H26 | 1.081 |
| C12-H27 | 1.080 |
| C13-H28 | 1.081 |
| C14-H29 | 1.081 |

| angle | value (degrees) |
| --- | --- |
| N1-C2-C3 | 109.4 |
| C2-C3-C4 | 120.7 |
| C2-C3-C5 | 119.7 |
| C4-C3-C5 | 59.8 |
| C3-C4-C5 | 60.7 |
| C4-C5-C6 | 119.6 |
| C4-C5-C3 | 59.5 |
| C6-C5-C3 | 120.8 |
| C5-C6-C7 | 123.6 |
| C6-C7-O8 | 120.2 |
| C7-O8-C9 | 118.1 |
| O8-C9-C10 | 123.0 |
| O8-C9-C14 | 116.1 |
| C10-C9-C14 | 120.9 |